Computed geometry (gas phase, Å, at the energy minimum)

24
C6H11N3O3S
O 0.3290 0.0131 -2.1079
H 0.0486 1.9490 -2.5050
H 1.1120 -1.7374 -1.6389
O 3.2195 0.1341 1.0485
S -0.4945 0.2460 1.9736
N -1.5998 1.3439 -1.4311
O -0.5678 -1.4283 -0.4937
H 0.3327 1.6152 -0.7889
N 2.7430 -0.3886 -0.1146
C 1.4494 -0.4267 0.0027
C -0.1975 1.2850 -1.6823
H -1.7617 -1.5712 -2.1867
C -0.0680 1.1971 3.4432
H 0.5955 0.6266 4.0854
C 1.0947 0.0774 1.2952
N 2.1897 0.4218 1.9189
H -2.2094 -2.5661 -0.7794
H -1.8599 0.7706 -0.6419
H -0.8179 -3.0242 -1.7879
H 0.4020 2.1361 3.1662
H -2.1338 1.0616 -2.2401
H -1.0086 1.3868 3.9534
C -1.3830 -2.1872 -1.3718
C 0.5856 -0.9347 -1.1168

Structure: CO[C@@H](OCN)c1nonc1SC

21
C4H10F3O2PSi
F 0.4464 0.4600 2.9857
Si 2.1468 0.4433 0.5933
F 1.4403 -1.2288 3.8789
O 2.0245 -0.6262 1.8690
H -2.2155 -1.0076 0.5380
H -0.7872 1.7927 -1.7760
C 0.3875 -0.7492 -1.0594
H 0.4325 -1.6394 -0.4266
H 2.2707 1.8101 1.0967
C -1.2162 1.0636 -2.4620
H -0.6029 1.0074 -3.3606
H -3.2034 0.1522 -0.3499
O 0.8183 0.4045 -0.3261
H 1.0514 -0.9051 -1.9131
H 3.3417 -0.0504 -0.0978
H -1.6723 0.6764 0.3830
F 0.0526 -1.5282 2.2665
P -1.3389 -0.5951 -1.6893
H -2.2135 1.3886 -2.7560
C 1.0168 -0.7251 2.7296
C -2.1797 -0.1435 -0.1239

Structure: CP(C)CO[SiH2]OC(F)(F)F

32
C10H19N3
C 1.1411 -0.2499 -1.0341
H 0.1954 3.3288 0.1397
C -2.1345 -1.6030 1.2866
H -0.6771 2.4550 -1.1151
H -1.3696 -1.2706 -1.4537
H -3.4625 -0.9158 -0.2505
H 2.1912 0.7643 -2.4557
H 0.0195 -2.2097 0.2101
C -0.1091 -0.1184 -0.1602
H -0.9855 1.3766 1.1411
C 0.1404 -1.2749 0.7991
H 2.2827 2.2283 -0.4703
H 2.9278 -1.3441 -0.3975
H 0.7394 1.2138 1.3004
H -2.7648 0.3657 0.7190
N -0.8346 -1.2539 1.8688
C -2.5401 -0.5802 0.2260
H 2.8250 0.2831 0.2686
N 1.3675 0.9045 -1.8869
C 0.1500 2.3849 -0.4054
H 1.0043 -1.1093 -1.6955
H -1.7233 0.4476 -1.5047
H -2.8777 -1.6282 2.0823
N 1.5248 -1.1004 1.2066
H -2.1091 -2.6005 0.8198
C -1.4521 -0.3703 -0.8366
H 1.5852 2.9637 -1.9143
H -0.5855 -1.9232 2.5861
C 2.2400 -0.6001 0.0092
C -0.0716 1.2331 0.5696
C 1.4407 2.1757 -1.1756
H 1.9224 -1.9728 1.5230

Structure: C1CN[C@@H]2NC[C@@H]3NCCC[C@]23C1

14
C5H6ClNO
O -1.6457 0.5945 0.0111
C 0.4981 -0.4656 0.3717
H -2.2295 1.1876 -1.8113
H 0.9467 -1.2325 2.3179
H -0.9854 -0.0772 -1.8305
C -0.7161 -0.0672 0.7515
C -1.3185 0.8370 -1.3354
C 1.3809 -1.1838 1.3241
N 0.5315 2.6827 -1.6212
Cl 1.6550 -2.8832 0.7973
H 0.8880 -0.2844 -0.6195
H 2.3678 -0.7357 1.3819
C -0.2792 1.8704 -1.4861
H -1.0937 -0.2426 1.7485

Structure: N#CCO/C=C/CCl